Conformers of CC(C)(C)N(CC(=O)[C@]1(C#N)C[C@H](Br)C[C@H](CC=O)N1)C(F)(F)F, computed (isolated molecules, atoms numbered as in the SMILES, hydrogens last, ±0.1 kcal/mol)

{"conformer": "1", "shape": "C1-C2-N5-C6 71°; C2-N5-C6-C7 -154°; N5-C6-C7-O8 -140°; C6-C7-C9-C10 -110°; C15-C16-C17-C18 173°; C7 on C9 equatorial; C10 on C9 axial; Br14 on C13 equatorial; C17 on C16 equatorial; hydrogen bond N20-H···N5 2.21 Å; hydrogen bond N20-H···O19 2.27 Å", "delta_e_kcal_per_mol": 0.00}
{"conformer": "2", "shape": "C1-C2-N5-C6 -55°; C2-N5-C6-C7 -84°; N5-C6-C7-O8 -17°; C6-C7-C9-C10 -71°; C15-C16-C17-C18 179°; C7 on C9 equatorial; C10 on C9 axial; Br14 on C13 equatorial; C17 on C16 equatorial; hydrogen bond N20-H···O19 2.12 Å", "delta_e_kcal_per_mol": 0.06}
{"conformer": "3", "shape": "C1-C2-N5-C6 -174°; C2-N5-C6-C7 -147°; N5-C6-C7-O8 -138°; C6-C7-C9-C10 -52°; C15-C16-C17-C18 176°; C7 on C9 equatorial; C10 on C9 axial; Br14 on C13 equatorial; C17 on C16 equatorial; hydrogen bond N20-H···O19 2.24 Å", "delta_e_kcal_per_mol": 0.94}
{"conformer": "4", "shape": "C1-C2-N5-C6 60°; C2-N5-C6-C7 -121°; N5-C6-C7-O8 11°; C6-C7-C9-C10 70°; C15-C16-C17-C18 177°; C7 on C9 equatorial; C10 on C9 axial; Br14 on C13 equatorial; C17 on C16 equatorial; hydrogen bond N20-H···O19 2.27 Å", "delta_e_kcal_per_mol": 1.01}
{"conformer": "5", "shape": "C1-C2-N5-C6 160°; C2-N5-C6-C7 -89°; N5-C6-C7-O8 133°; C6-C7-C9-C10 -55°; C15-C16-C17-C18 -68°; C7 on C9 equatorial; C10 on C9 axial; Br14 on C13 equatorial; C17 on C16 equatorial; hydrogen bond N20-H···N5 2.18 Å", "delta_e_kcal_per_mol": 1.02}